## Bond strengths (computed, isolated molecules, 298.15 K, ±2 kJ/mol)

### OC(CCl)C(O)Cc1cccs1

bond: radicals formed | bond dissociation enthalpy (kJ/mol)
C-H: OC(CCl)C(O)Cc1cc[c]s1 + [H] | 492
C-H: OC(CCl)C(O)Cc1[c]ccs1 + [H] | 483
C-H: OC(CCl)C(O)Cc1c[c]cs1 + [H] | 483
C-C: [CH2]C(O)C(O)CCl + [c]1cccs1 | 461
O-H: [O]C(CCl)C(O)Cc1cccs1 + [H] | 452
O-H: [O]C(Cc1cccs1)C(O)CCl + [H] | 451
C-H: OC([CH]Cl)C(O)Cc1cccs1 + [H] | 418
C-O: OC([CH]Cc1cccs1)CCl + [OH] | 408
C-O: [OH] + OC([CH]CCl)Cc1cccs1 | 406
C-H: O[C](Cc1cccs1)C(O)CCl + [H] | 394
C-H: O[C](CCl)C(O)Cc1cccs1 + [H] | 387
C-Cl: [CH2]C(O)C(O)Cc1cccs1 + [Cl] | 363
C-H: OC([CH]c1cccs1)C(O)CCl + [H] | 361
C-C: O[CH]C(O)Cc1cccs1 + [CH2]Cl | 360
C-C: O[CH]CCl + O[CH]Cc1cccs1 | 352
C-C: O[CH]C(O)CCl + [CH2]c1cccs1 | 305

### OC(CF)C(O)OC(F)(F)F

C-F: OC(CF)C(O)O[C](F)F + [F] | 534
C-F: [CH2]C(O)C(O)OC(F)(F)F + [F] | 468
O-H: [O]C(CF)C(O)OC(F)(F)F + [H] | 454
O-H: [O]C(OC(F)(F)F)C(O)CF + [H] | 448
C-O: OC([CH]OC(F)(F)F)CF + [OH] | 428
C-O: [O]C(O)C(O)CF + F[C](F)F | 426
C-H: OC([CH]F)C(O)OC(F)(F)F + [H] | 420
C-O: O[CH]C(O)CF + [O]C(F)(F)F | 416
C-H: O[C](OC(F)(F)F)C(O)CF + [H] | 411
C-O: [OH] + OC([CH]CF)OC(F)(F)F | 409
C-H: O[C](CF)C(O)OC(F)(F)F + [H] | 396
C-C: O[CH]C(O)OC(F)(F)F + [CH2]F | 372
C-C: O[CH]CF + O[CH]OC(F)(F)F | 366

### OC(CS)C(O)OC(F)(F)F

C-F: OC(CS)C(O)O[C](F)F + [F] | 533
O-H: [O]C(CS)C(O)OC(F)(F)F + [H] | 456
O-H: [O]C(OC(F)(F)F)C(O)CS + [H] | 445
C-O: OC([CH]OC(F)(F)F)CS + [OH] | 429
C-O: [O]C(O)C(O)CS + F[C](F)F | 422
C-H: O[C](OC(F)(F)F)C(O)CS + [H] | 420
C-O: O[CH]C(O)CS + [O]C(F)(F)F | 415
C-O: [OH] + OC([CH]CS)OC(F)(F)F | 403
C-H: OC([CH]S)C(O)OC(F)(F)F + [H] | 401
C-H: O[C](CS)C(O)OC(F)(F)F + [H] | 394
C-C: O[CH]CS + O[CH]OC(F)(F)F | 366
S-H: OC(C[S])C(O)OC(F)(F)F + [H] | 363
C-C: O[CH]C(O)OC(F)(F)F + [CH2]S | 345
C-S: [CH2]C(O)C(O)OC(F)(F)F + [SH] | 316

### OC(Cc1ccc(Cl)cc1)C(O)C1CC1

C-H: OC(Cc1c[c]c(Cl)cc1)C(O)C1CC1 + [H] | 478
C-H: OC(Cc1[c]cc(Cl)cc1)C(O)C1CC1 + [H] | 474
C-H: OC(Cc1ccc(Cl)cc1)C(O)C1[CH]C1 + [H] | 457
C-H: OC(Cc1ccc(Cl)cc1)C(O)[C]1CC1 + [H] | 451
O-H: [O]C(Cc1ccc(Cl)cc1)C(O)C1CC1 + [H] | 451
O-H: [O]C(C(O)Cc1ccc(Cl)cc1)C1CC1 + [H] | 449
C-C: [CH2]C(O)C(O)C1CC1 + Clc1cc[c]cc1 | 440
C-O: [OH] + OC([CH]Cc1ccc(Cl)cc1)C1CC1 | 411
C-Cl: OC(Cc1cc[c]cc1)C(O)C1CC1 + [Cl] | 407
C-C: O[CH]C(O)Cc1ccc(Cl)cc1 + [CH]1CC1 | 403
C-H: O[C](Cc1ccc(Cl)cc1)C(O)C1CC1 + [H] | 400
C-O: OC([CH]C1CC1)Cc1ccc(Cl)cc1 + [OH] | 400
C-H: O[C](C(O)Cc1ccc(Cl)cc1)C1CC1 + [H] | 389
C-H: OC([CH]c1ccc(Cl)cc1)C(O)C1CC1 + [H] | 377
C-C: O[CH]Cc1ccc(Cl)cc1 + O[CH]C1CC1 | 356
C-C: O[CH]C(O)C1CC1 + [CH2]c1ccc(Cl)cc1 | 316